Molecules relaxed and distorted, calculated positions (Å). Atoms in the order of the SMILES, hydrogens last

O/N=C\C=C\c1ccccc1

61.8 kcal/mol higher:
atom	x (Å)	y (Å)	z (Å)
O1	2.014	3.040	-2.281
N2	0.897	3.704	-1.919
C3	0.093	2.977	-1.113
C4	0.344	1.569	-0.799
C5	-0.619	0.905	-0.003
C6	-0.478	-0.517	0.437
C7	-1.459	-0.952	1.171
C8	-1.542	-2.231	1.645
C9	-0.355	-3.193	1.408
C10	0.774	-2.536	0.608
C11	0.642	-1.270	0.092
H12	2.558	3.740	-2.821
H13	-0.823	3.423	-0.827
H14	1.251	1.079	-1.144
H15	-1.494	1.478	0.308
H16	-2.383	-0.335	1.503
H17	-2.328	-2.666	2.266
H18	-0.334	-4.072	1.676
H19	1.488	-3.177	0.326
H20	1.403	-0.869	-0.451

Relaxed:
atom	x (Å)	y (Å)	z (Å)
O1	2.025	3.026	-2.307
N2	0.875	3.713	-1.890
C3	0.119	2.965	-1.171
C4	0.350	1.587	-0.791
C5	-0.541	0.929	-0.028
C6	-0.447	-0.455	0.432
C7	-1.488	-0.980	1.202
C8	-1.450	-2.290	1.662
C9	-0.364	-3.100	1.358
C10	0.684	-2.590	0.593
C11	0.644	-1.282	0.135
H12	2.485	3.698	-2.814
H13	-0.782	3.460	-0.831
H14	1.255	1.118	-1.144
H15	-1.432	1.464	0.289
H16	-2.336	-0.350	1.440
H17	-2.268	-2.677	2.254
H18	-0.328	-4.120	1.713
H19	1.533	-3.214	0.356
H20	1.466	-0.903	-0.457

COO/C=C\CCN

Relaxed:
atom	x (Å)	y (Å)	z (Å)
C1	2.607	0.392	-1.647
O2	2.715	0.198	-0.249
O3	1.356	0.297	0.269
C4	0.854	-0.979	0.324
C5	-0.435	-1.214	0.078
C6	-1.437	-0.178	-0.316
C7	-2.244	0.338	0.887
N8	-1.468	1.010	1.917
H9	1.987	-0.382	-2.102
H10	2.204	1.379	-1.870
H11	3.628	0.313	-2.015
H12	1.570	-1.730	0.626
H13	-0.779	-2.226	0.253
H14	-2.127	-0.598	-1.049
H15	-0.926	0.667	-0.782
H16	-3.006	1.031	0.528
H17	-2.771	-0.497	1.352
H18	-0.759	0.384	2.277
H19	-0.968	1.794	1.518

19.2 kcal/mol higher:
atom	x (Å)	y (Å)	z (Å)
C1	2.604	0.411	-1.675
O2	2.760	0.178	-0.203
O3	1.397	0.259	0.253
C4	0.831	-0.986	0.288
C5	-0.423	-1.275	0.144
C6	-1.400	-0.236	-0.346
C7	-2.195	0.295	0.875
N8	-1.516	0.984	1.884
H9	1.918	-0.360	-2.158
H10	2.215	1.381	-1.883
H11	3.625	0.306	-2.053
H12	1.576	-1.660	0.619
H13	-0.784	-2.226	0.250
H14	-2.222	-0.598	-1.083
H15	-0.968	0.629	-0.768
H16	-2.991	1.034	0.525
H17	-2.683	-0.507	1.358
H18	-0.775	0.379	2.247
H19	-0.936	1.734	1.461

C=CCCC#Cc1ccc(C#N)cc1

101.0 kcal/mol higher:
atom	x (Å)	y (Å)	z (Å)
C1	3.458	3.034	-0.653
C2	2.709	2.021	-0.444
C3	3.261	0.571	-0.687
C4	2.339	-0.236	-1.565
C5	1.101	-0.333	-0.940
C6	0.098	-0.611	-0.459
C7	-1.259	-0.847	0.116
C8	-1.264	-0.983	1.568
C9	-2.657	-1.210	2.148
C10	-3.620	-1.244	1.294
C11	-4.975	-1.375	1.793
N12	-6.004	-1.605	2.264
C13	-3.615	-1.186	-0.297
C14	-2.302	-1.023	-0.684
H15	2.962	4.050	-0.600
H16	4.455	3.057	-1.092
H17	1.823	2.073	-0.128
H18	3.416	0.121	0.361
H19	4.380	0.618	-1.107
H20	2.469	0.265	-2.504
H21	3.016	-1.245	-1.667
H22	-0.485	-0.931	2.296
H23	-2.721	-1.071	3.119
H24	-4.490	-1.326	-0.757
H25	-2.362	-1.089	-1.761

Relaxed:
atom	x (Å)	y (Å)	z (Å)
C1	3.461	3.117	-0.736
C2	2.820	1.996	-0.407
C3	3.375	0.622	-0.613
C4	2.485	-0.240	-1.520
C5	1.159	-0.465	-0.948
C6	0.071	-0.636	-0.448
C7	-1.216	-0.842	0.136
C8	-1.359	-0.910	1.527
C9	-2.606	-1.108	2.096
C10	-3.728	-1.242	1.277
C11	-5.021	-1.445	1.864
N12	-6.065	-1.608	2.338
C13	-3.597	-1.174	-0.111
C14	-2.348	-0.975	-0.676
H15	3.015	4.087	-0.572
H16	4.449	3.091	-1.175
H17	1.829	2.055	0.028
H18	3.479	0.116	0.349
H19	4.369	0.691	-1.058
H20	2.376	0.244	-2.492
H21	2.965	-1.205	-1.691
H22	-0.485	-0.808	2.153
H23	-2.717	-1.162	3.169
H24	-4.472	-1.279	-0.737
H25	-2.239	-0.921	-1.749

COC(=O)[C@H]1N[C@@H]1c1ccc(N)cc1

Relaxed:
atom	x (Å)	y (Å)	z (Å)
C1	-0.253	2.473	4.275
O2	-0.570	1.522	3.250
C3	-0.707	2.049	2.029
O4	-0.579	3.225	1.779
C5	-1.027	1.017	1.015
N6	-1.630	1.488	-0.232
C7	-0.235	1.068	-0.257
C8	0.104	-0.177	-0.985
C9	1.437	-0.506	-1.219
C10	1.781	-1.681	-1.873
C11	0.791	-2.560	-2.312
N12	1.130	-3.773	-2.918
C13	-0.547	-2.230	-2.082
C14	-0.883	-1.054	-1.429
H15	0.679	2.980	4.042
H16	-1.049	3.208	4.361
H17	-0.161	1.894	5.186
H18	-1.365	0.058	1.379
H19	-1.662	2.503	-0.185
H20	0.508	1.856	-0.290
H21	2.220	0.166	-0.892
H22	2.823	-1.920	-2.045
H23	0.414	-4.146	-3.519
H24	2.024	-3.765	-3.380
H25	-1.326	-2.900	-2.422
H26	-1.922	-0.796	-1.273

48.2 kcal/mol higher:
atom	x (Å)	y (Å)	z (Å)
C1	-0.338	2.491	4.245
O2	-0.585	1.528	3.332
C3	-0.646	2.068	2.050
O4	-0.566	3.223	1.815
C5	-0.976	1.025	1.048
N6	-1.698	1.515	-0.188
C7	-0.228	1.073	-0.260
C8	0.050	-0.211	-1.026
C9	1.442	-0.517	-1.224
C10	1.788	-1.689	-1.870
C11	0.874	-2.589	-2.307
N12	1.187	-3.777	-2.943
C13	-0.634	-2.186	-2.114
C14	-0.901	-1.133	-1.371
H15	0.702	3.007	4.021
H16	-1.108	3.203	4.316
H17	-0.122	1.862	5.172
H18	-1.328	0.134	1.411
H19	-1.677	2.516	-0.176
H20	0.433	1.799	-0.312
H21	2.110	0.160	-0.950
H22	2.818	-1.905	-2.073
H23	0.407	-4.178	-3.448
H24	2.043	-3.691	-3.358
H25	-1.290	-2.920	-2.450
H26	-1.900	-0.728	-1.276

COP(=O)(OC)OCCCCOC(C)=O

68.1 kcal/mol higher:
atom	x (Å)	y (Å)	z (Å)
C1	-1.969	3.340	2.096
O2	-1.894	1.834	1.794
P3	-1.181	1.384	0.624
O4	0.240	1.952	0.444
O5	-2.128	1.527	-0.514
C6	-1.624	1.399	-1.863
O7	-0.940	-0.229	0.853
C8	0.017	-0.738	1.603
C9	-0.098	-2.281	1.382
C10	0.091	-2.704	-0.104
C11	1.421	-2.761	-0.603
O12	2.022	-1.438	-0.653
C13	1.701	-0.573	-1.614
C14	2.414	0.731	-1.592
O15	0.893	-0.944	-2.583
H16	-2.588	3.823	1.359
H17	-0.939	3.811	1.939
H18	-2.358	3.483	3.074
H19	-2.507	1.629	-2.416
H20	-1.355	0.346	-2.077
H21	-0.831	1.971	-2.123
H22	0.985	-0.400	1.229
H23	-0.152	-0.490	2.703
H24	-0.995	-2.657	1.776
H25	0.727	-2.646	2.033
H26	-0.350	-3.781	-0.098
H27	-0.561	-2.105	-0.656
H28	2.124	-3.354	0.019
H29	1.495	-3.013	-1.551
H30	2.479	1.108	-2.613
H31	1.861	1.378	-0.958
H32	3.539	0.592	-1.259

Relaxed:
atom	x (Å)	y (Å)	z (Å)
C1	-1.920	3.334	2.092
O2	-1.846	1.916	1.892
P3	-1.055	1.384	0.646
O4	0.250	2.003	0.419
O5	-2.092	1.552	-0.520
C6	-1.634	1.329	-1.865
O7	-1.033	-0.166	0.879
C8	0.041	-0.769	1.632
C9	-0.047	-2.265	1.423
C10	0.052	-2.709	-0.034
C11	1.450	-2.719	-0.618
O12	2.073	-1.421	-0.643
C13	1.728	-0.623	-1.673
C14	2.451	0.684	-1.613
O15	0.920	-0.941	-2.512
H16	-2.581	3.778	1.351
H17	-0.928	3.774	2.019
H18	-2.326	3.483	3.086
H19	-2.474	1.555	-2.513
H20	-1.329	0.294	-1.998
H21	-0.798	1.987	-2.085
H22	0.985	-0.358	1.285
H23	-0.096	-0.520	2.685
H24	-1.001	-2.603	1.831
H25	0.740	-2.735	2.018
H26	-0.318	-3.734	-0.113
H27	-0.598	-2.095	-0.656
H28	2.121	-3.322	-0.008
H29	1.430	-3.112	-1.633
H30	2.432	1.148	-2.594
H31	1.930	1.326	-0.900
H32	3.473	0.543	-1.274

CC#CC[C@](N)(C#N)c1ccc(C(F)(F)F)cc1

Relaxed:
atom	x (Å)	y (Å)	z (Å)
C1	-2.188	-5.153	0.131
C2	-1.872	-3.731	0.070
C3	-1.627	-2.550	0.031
C4	-1.272	-1.134	-0.008
C5	0.251	-0.909	0.139
N6	0.918	-1.616	-0.944
C7	0.673	-1.419	1.467
N8	1.023	-1.836	2.488
C9	0.528	0.585	0.049
C10	0.656	1.177	-1.205
C11	0.830	2.550	-1.318
C12	0.871	3.337	-0.173
C13	1.104	4.814	-0.290
F14	0.534	5.491	0.711
F15	2.412	5.111	-0.265
F16	0.617	5.306	-1.435
C17	0.746	2.756	1.082
C18	0.575	1.382	1.191
H19	-3.173	-5.306	0.568
H20	-1.460	-5.680	0.744
H21	-2.184	-5.595	-0.863
H22	-1.562	-0.695	-0.964
H23	-1.785	-0.590	0.784
H24	1.924	-1.574	-0.827
H25	0.642	-2.591	-0.925
H26	0.624	0.557	-2.089
H27	0.927	3.007	-2.292
H28	0.780	3.371	1.970
H29	0.487	0.933	2.171

57.8 kcal/mol higher:
atom	x (Å)	y (Å)	z (Å)
C1	-2.125	-5.169	0.141
C2	-1.832	-3.731	0.106
C3	-1.639	-2.545	0.026
C4	-1.285	-1.120	-0.021
C5	0.235	-1.012	0.052
N6	0.934	-1.556	-0.995
C7	0.664	-1.422	1.482
N8	1.025	-1.834	2.485
C9	0.545	0.607	0.036
C10	0.631	1.195	-1.220
C11	0.847	2.601	-1.351
C12	0.887	3.367	-0.122
C13	1.178	4.808	-0.327
F14	0.554	5.483	0.709
F15	2.418	5.008	-0.243
F16	0.599	5.324	-1.452
C17	0.683	2.828	1.101
C18	0.583	1.365	1.132
H19	-3.222	-5.273	0.648
H20	-1.395	-5.665	0.697
H21	-2.192	-5.595	-0.881
H22	-1.602	-0.693	-0.978
H23	-1.727	-0.579	0.823
H24	2.037	-1.521	-0.829
H25	0.653	-2.631	-0.913
H26	0.570	0.577	-1.979
H27	0.977	2.985	-2.229
H28	0.801	3.337	1.975
H29	0.551	0.908	2.189